Computed proton affinities (gas phase, 298.15 K, ±1.9 kJ/mol)

O=C1C=CCC(Cl)C1:

ion formed           atom  proton affinity (kJ/mol)
[OH+]=C1C=CCC(Cl)C1  O     841.0

COC(=N)CC(N)=O:

ion formed           atom  proton affinity (kJ/mol)
COC(=[NH2+])CC(N)=O  N     963.2
COC(=N)CC(N)=[OH+]   O     886.1